# Proton affinities of C=C(C)C=NC(C)=O (calculated, isolated molecules, 298.15 K, from a machine-learned potential, ±0.5 kcal/mol)

| ion formed | atom | proton affinity (kcal/mol) |
| --- | --- | --- |
| C=C(C)C=[NH+]C(C)=O | N | 219.1 |
| C=C(C)C=NC(C)=[OH+] | O | 208.7 |